**Geometry and vibrations, calculated (isolated molecules, Å, at the energy minimum)**

N#CC[C@@H](NCN)C(=O)O, C5H9N3O2

Vibrational wavenumbers, cm⁻¹: 57, 72, 81, 120, 223, 249, 266, 292, 316, 352, 373, 446, 504, 605, 620, 680, 749, 857, 908, 922, 952, 976, 995, 1011, 1077, 1110, 1198, 1208, 1227, 1284, 1310, 1347, 1383, 1387, 1420, 1465, 1490, 1502, 1524, 1656, 1822, 2300, 3046, 3063, 3087, 3118, 3138, 3212, 3508, 3559, 3594
Zero-point energy: 405 kJ/mol
Entropy at 298.15 K (vibrations below 60 cm^-1 counted as 60): 421.7 J/(mol K)
Rotational constants (GHz): 1.614, 1.069, 0.682

19
N#CC[C@@H](NCN)C(=O)O C5H9N3O2
C -0.702 0.863 1.327
C -1.807 -0.323 -2.117
N -2.787 0.249 -2.339
N -0.637 -0.334 0.537
C 1.579 -0.869 -0.507
H 0.711 0.941 2.836
H -1.443 0.703 2.109
N 0.598 1.284 1.891
H -0.739 -2.032 -1.547
O 2.294 -0.357 0.490
O 2.006 -1.733 -1.226
C -0.544 -0.997 -1.821
H 1.769 0.327 0.978
H -0.452 -1.158 1.091
H -1.061 1.666 0.685
H 0.669 2.292 1.933
H 0.082 -1.008 -2.710
C 0.170 -0.284 -0.672
H 0.294 0.769 -0.939

N#CC[C@@H](NCl)C(=O)O, C4H5ClN2O2

Vibrational wavenumbers, cm⁻¹: 47, 66, 93, 110, 205, 248, 285, 357, 368, 488, 547, 610, 652, 704, 785, 824, 888, 936, 1025, 1059, 1148, 1181, 1250, 1280, 1313, 1362, 1400, 1462, 1472, 1833, 2301, 3082, 3113, 3137, 3461, 3764
Zero-point energy: 256 kJ/mol
Entropy at 298.15 K (vibrations below 60 cm^-1 counted as 60): 406.8 J/(mol K)
Rotational constants (GHz): 1.767, 1.039, 0.820

14
N#CC[C@@H](NCl)C(=O)O C4H5ClN2O2
C 1.066 0.869 0.149
C 1.899 -0.001 -0.683
H 1.403 0.798 1.182
H 1.184 1.895 -0.191
H -0.590 -0.193 -1.822
O -0.527 -0.953 1.935
C -0.638 -0.914 0.597
C -0.421 0.495 0.065
N 2.533 -0.703 -1.346
H -0.974 1.196 0.686
Cl -2.598 0.608 -1.368
O -0.842 -1.872 -0.093
N -0.859 0.648 -1.312
H -0.635 -1.875 2.202

N#CC[C@@H](NF)C(=O)O, C4H5FN2O2

Vibrational wavenumbers, cm⁻¹: 57, 62, 123, 132, 208, 247, 347, 360, 434, 495, 532, 608, 634, 750, 835, 908, 926, 992, 1014, 1091, 1148, 1178, 1266, 1274, 1345, 1383, 1400, 1472, 1474, 1832, 2306, 3060, 3093, 3143, 3477, 3775
Zero-point energy: 259 kJ/mol
Entropy at 298.15 K (vibrations below 60 cm^-1 counted as 60): 396.6 J/(mol K)
Rotational constants (GHz): 2.709, 1.087, 0.906

14
N#CC[C@@H](NF)C(=O)O C4H5FN2O2
C 0.472 -0.913 0.895
O -2.092 0.183 0.782
C -1.279 0.657 0.041
N 0.712 0.087 -1.327
H 0.052 -1.800 0.425
F -0.181 -0.869 -1.906
H -2.502 1.785 -0.815
O -1.555 1.605 -0.872
H 0.755 1.168 0.388
N 3.039 -1.227 1.293
H 0.492 0.910 -1.883
H -0.020 -0.786 1.856
C 0.202 0.302 0.016
C 1.905 -1.102 1.107

N#CC[C@@H](NOC(F)(F)F)C(=O)O, C5H5F3N2O3

Vibrational wavenumbers, cm⁻¹: 35, 44, 62, 81, 90, 136, 171, 241, 282, 315, 366, 386, 439, 464, 502, 541, 590, 625, 643, 652, 691, 763, 835, 882, 905, 959, 993, 1028, 1122, 1171, 1193, 1238, 1246, 1274, 1297, 1311, 1342, 1384, 1415, 1475, 1498, 1823, 2304, 3019, 3090, 3141, 3501, 3767
Zero-point energy: 307 kJ/mol
Entropy at 298.15 K (vibrations below 60 cm^-1 counted as 60): 469.7 J/(mol K)
Rotational constants (GHz): 1.345, 0.487, 0.420

18
N#CC[C@@H](NOC(F)(F)F)C(=O)O C5H5F3N2O3
H 0.256 -0.433 -1.818
F -3.492 0.631 -1.492
H -0.275 -1.679 0.270
H -1.045 0.339 1.492
N 1.461 2.259 1.505
H 0.254 -0.516 2.326
C 0.805 1.309 1.481
C 0.011 0.081 1.449
O -1.570 -0.255 -1.139
F -2.070 1.775 -0.349
O 2.331 -1.392 1.128
O 2.258 -1.135 -1.102
H 3.247 -1.618 0.918
F -1.790 1.529 -2.461
N -0.162 0.000 -1.000
C 1.726 -1.089 -0.027
C -2.211 0.925 -1.361
C 0.267 -0.731 0.180